## Bond strengths (computed, isolated molecules, 298.15 K, some bonds left out, machine-learned potential, ±2 kJ/mol)

### O=C(CF)CCO

bond	radicals formed	bond dissociation enthalpy (kJ/mol)
O-H	[O]CCC(=O)CF + hydrogen atom, [H]	450
C-F	[CH2]C(=O)CCO + fluorine atom, [F]	435
C-O	[CH2]CC(=O)CF + hydroxyl radical, [OH]	401
C-H	O=C(CF)C[CH]O + hydrogen atom, [H]	399
C-H	O=C([CH]CO)CF + hydrogen atom, [H]	390
C-H	O=C([CH]F)CCO + hydrogen atom, [H]	380
C-C	O=[C]CF + [CH2]CO	367
C-C	O=[C]CCO + [CH2]F	352
C-C	[CH2]C(=O)CF + [CH2]O	344

### O=CCOc1cccc(C(F)(F)F)c1

bond	radicals formed	bond dissociation enthalpy (kJ/mol)
C-F	O=CCOc1cccc([C](F)F)c1 + fluorine atom, [F]	498
C-H	O=CCOc1cc[c]c(C(F)(F)F)c1 + hydrogen atom, [H]	482
C-H	O=CCOc1[c]c(C(F)(F)F)ccc1 + hydrogen atom, [H]	478
C-H	O=CCOc1c[c]cc(C(F)(F)F)c1 + hydrogen atom, [H]	475
C-H	O=CCOc1[c]ccc(C(F)(F)F)c1 + hydrogen atom, [H]	474
C-C	O=CCOc1c[c]ccc1 + F[C](F)F	461
C-O	[O]CC=O + FC(F)(F)c1c[c]ccc1	426
C-H	O=[C]COc1cccc(C(F)(F)F)c1 + hydrogen atom, [H]	375
C-H	O=C[CH]Oc1cccc(C(F)(F)F)c1 + hydrogen atom, [H]	359
C-C	formyl radical, [CH]=O + [CH2]Oc1cccc(C(F)(F)F)c1	331
C-O	[CH2]C=O + [O]c1cccc(C(F)(F)F)c1	246

### OB(O)c1cccnc1S

bond	radicals formed	bond dissociation enthalpy (kJ/mol)
B-O	hydroxyl radical, [OH] + O[B]c1cccnc1S	630
C-B	O[B]O + Sc1[c]cccn1	499
C-H	OB(O)c1c[c]cnc1S + hydrogen atom, [H]	477
O-H	[O]B(O)c1cccnc1S + hydrogen atom, [H]	473
C-H	OB(O)c1[c]ccnc1S + hydrogen atom, [H]	469
C-H	OB(O)c1cc[c]nc1S + hydrogen atom, [H]	451
S-H	OB(O)c1cccnc1[S] + hydrogen atom, [H]	352
C-S	OB(O)c1[c]nccc1 + sulfanyl radical, [SH]	348

### CS(=O)(=O)N1CC(Cl)CC1=O

bond	radicals formed	bond dissociation enthalpy (kJ/mol)
C-H	[CH2]S(=O)(=O)N1CC(Cl)CC1=O + hydrogen atom, [H]	439
C-H	CS(=O)(=O)N1C[C](Cl)CC1=O + hydrogen atom, [H]	406
C-H	CS(=O)(=O)N1CC(Cl)[CH]C1=O + hydrogen atom, [H]	402
C-H	CS(=O)(=O)N1[CH]C(Cl)CC1=O + hydrogen atom, [H]	392
C-Cl	CS(=O)(=O)N1C[CH]CC1=O + chlorine atom, [Cl]	344
C-S	methyl radical, [CH3] + O=C1CC(Cl)CN1[S](=O)=O	331
N-S	C[S](=O)=O + O=C1CC(Cl)C[N]1	324

### C#CC1(Cl)C(C=C)CSCC1(CC(F)(F)F)C(=O)O

bond	radicals formed	bond dissociation enthalpy (kJ/mol)
C-H	[C]#CC1(Cl)C(C=C)CSCC1(CC(F)(F)F)C(=O)O + hydrogen atom, [H]	561
C-F	C#CC1(Cl)C(C=C)CSCC1(C[C](F)F)C(=O)O + fluorine atom, [F]	528
C-H	[CH]=CC1CSCC(CC(F)(F)F)(C(=O)O)C1(Cl)C#C + hydrogen atom, [H]	466
O-H	C#CC1(Cl)C(C=C)CSCC1(CC(F)(F)F)C([O])=O + hydrogen atom, [H]	457
C-H	C#CC1(Cl)C([C]=C)CSCC1(CC(F)(F)F)C(=O)O + hydrogen atom, [H]	457
C-O	C#CC1(Cl)C(C=C)CSCC1([C]=O)CC(F)(F)F + hydroxyl radical, [OH]	448
C-H	C#CC1(Cl)C(C=C)CSCC1([CH]C(F)(F)F)C(=O)O + hydrogen atom, [H]	424
C-C	C#CC1(Cl)[CH]CSCC1(CC(F)(F)F)C(=O)O + vinyl radical, [CH]=C	412
C-C	C#CC1(Cl)C(C=C)CSCC1([CH2])C(=O)O + F[C](F)F	403
C-H	C#CC1(Cl)C(C=C)CS[CH]C1(CC(F)(F)F)C(=O)O + hydrogen atom, [H]	397
C-H	C#CC1(Cl)C(C=C)[CH]SCC1(CC(F)(F)F)C(=O)O + hydrogen atom, [H]	394
C-H	C#CC1(Cl)[C](C=C)CSCC1(CC(F)(F)F)C(=O)O + hydrogen atom, [H]	356
C-C	C#CC1(Cl)[C](C(=O)O)CSCC1C=C + [CH2]C(F)(F)F	343
C-C	C#CC1(Cl)[C](CC(F)(F)F)CSCC1C=C + O=[C]O	342
C-Cl	C#C[C]1C(C=C)CSCC1(CC(F)(F)F)C(=O)O + chlorine atom, [Cl]	281

### COC(=O)COC=CSC

bond	radicals formed	bond dissociation enthalpy (kJ/mol)
C-H	COC(=O)CO[C]=CSC + hydrogen atom, [H]	456
C-H	COC(=O)COC=[C]SC + hydrogen atom, [H]	423
C-O	COC(=O)C[O] + [CH]=CSC	422
C-O	methoxy radical, C[O] + CSC=COC[C]=O	418
C-H	[CH2]OC(=O)COC=CSC + hydrogen atom, [H]	417
C-H	[CH2]SC=COCC(=O)OC + hydrogen atom, [H]	394
C-H	COC(=O)[CH]OC=CSC + hydrogen atom, [H]	377
C-C	CO[C]=O + [CH2]OC=CSC	372
C-O	methyl radical, [CH3] + CSC=COCC([O])=O	372
C-S	[CH]=COCC(=O)OC + C[S]	357
C-S	COC(=O)COC=C[S] + methyl radical, [CH3]	263
C-O	[CH2]C(=O)OC + CSC=C[O]	200

### NCc1cc2n[nH]nc2cc1C(N)=O

bond	radicals formed	bond dissociation enthalpy (kJ/mol)
C-H	NCc1cc2n[nH]nc2[c]c1C(N)=O + hydrogen atom, [H]	479
C-H	NCc1[c]c2n[nH]nc2cc1C(N)=O + hydrogen atom, [H]	477
N-H	[NH]C(=O)c1cc2n[nH]nc2cc1CN + hydrogen atom, [H]	472
N-H	NCc1cc2c(cc1C(N)=O)=N[N]N=2 + hydrogen atom, [H]	433
N-H	[NH]Cc1cc2n[nH]nc2cc1C(N)=O + hydrogen atom, [H]	428
C-C	NCc1[c]cc2n[nH]nc2c1 + N[C]=O	425
C-N	NCc1cc2n[nH]nc2cc1[C]=O + amino radical, [NH2]	416
C-C	[CH2]N + NC(=O)c1[c]cc2n[nH]nc2c1	399
C-H	N[CH]c1cc2n[nH]nc2cc1C(N)=O + hydrogen atom, [H]	340
C-N	amino radical, [NH2] + [CH2]c1cc2n[nH]nc2cc1C(N)=O	319

### CS(=O)(=O)C1CC1C1CC1

bond	radicals formed	bond dissociation enthalpy (kJ/mol)
C-H	CS(=O)(=O)C1[CH]C1C1CC1 + hydrogen atom, [H]	458
C-C	CS(=O)(=O)C1[CH]C1 + [CH]1CC1	455
C-H	CS(=O)(=O)C1CC1C1[CH]C1 + hydrogen atom, [H]	453
C-H	CS(=O)(=O)[C]1CC1C1CC1 + hydrogen atom, [H]	453
C-H	CS(=O)(=O)C1CC1[C]1CC1 + hydrogen atom, [H]	438
C-H	[CH2]S(=O)(=O)C1CC1C1CC1 + hydrogen atom, [H]	438
C-H	CS(=O)(=O)C1C[C]1C1CC1 + hydrogen atom, [H]	435
C-S	C[S](=O)=O + [CH]1CC1C1CC1	345
C-S	methyl radical, [CH3] + O=[S](=O)C1CC1C1CC1	304